Tautomers, calculated (gas phase, 298.15 K, from a machine-learned potential, ±1.5 kJ/mol):

tautomer A: tautomer B, ΔH (A to B) (kJ/mol), ΔG (A to B) (kJ/mol)
- C=C(O)OCP(C)C: CC(=O)OCP(C)C, -108.6, -110.0